# Calculated isomers (isolated molecules, 298.15 K)

## C11H10N8OS (±4 kJ/mol)

isomer: relative enthalpy (kJ/mol)
O=C(N[C@@H](Cc1nnsn1)n1ncnn1)c1ccccc1: 0.0
C=Cc1cc(N(COc2cn[nH]n2)c2cscn2)nnn1: 224.3

## C7H10O4S (±2 kJ/mol)

C[C@@H](OS(C)(=O)=O)c1ccco1: 0.0
COC(=O)CC#CCS(C)(=O)=O: 102.8
C=C/C(O)=C/C(=O)CS(C)(=O)=O: 12.8

## C12H14O4S (±1.1 kJ/mol)

CS(=O)(=O)[C@@H](O)/C=C/C(=O)Cc1ccccc1: 0.0
CS(=O)(=O)[C@@H](O)/C=C\C(=O)Cc1ccccc1: 5.2

## C7H10O4 (±0.9 kJ/mol)

CC#CC[C@@H](O)[C@@H](O)C(=O)O: 0.0
CC#CC[C@@H](O)[C@H](O)C(=O)O: 0.1

## C9H13NO (±2 kJ/mol)

N[C@@H](O)CCc1ccccc1: 0.0
CC[C@H]1C=C[C@@H](C(N)=O)C=C1: 30.4
C#CCN(C)C(=O)CC(=C)C: 225.0
C=C/C=C(\C(=O)C=C)N(C)C: 221.8
NCCCOc1ccccc1: 59.4
CN(C)c1cocc1C1CC1: 217.2
N#CC[C@@H](CC=O)CC1CC1: 137.5
OCCNCc1ccccc1: 56.5

## C8H8F2 (±0.8 kJ/mol)

C#C/C(=C/C(F)F)C1CC1: 1.9
C#C/C(=C\C(F)F)C1CC1: 0.0

## C7H18NO2P (±2 kJ/mol)

CO[C@@](O)(CP(C)C)N(C)C: 0.0
CN(C)C[C@@H](O)[C@H](O)P(C)C: 0.5
CN(C)COCOCP(C)C: 62.2

## C7H6BNO3 (±2 kJ/mol)

C#Cc1ccc(O)nc1B(O)O: 151.1
N#Cc1ccc(O)c(B(O)O)c1: 0.0
OB(O)c1cccc2ncoc12: 1.2